Bonds broken and formed (calculated, gas phase, 298.15 K, bond dissociation enthalpies in kJ/mol, from a machine-learned potential, ±2 kJ/mol)

CCC=CC(C)=O + BrBr -> Br + CCC(Br)=CC(C)=O; broken H-C in CCC=CC(C)=O 448.6, Br-Br in BrBr 192.5; formed H-Br in Br 364.7, C-Br in CCC(Br)=CC(C)=O 321.4; ΔH 641.1 - 686.1 = -45.0 kJ/mol

CC(O)C(=O)OCCN + CCl -> CN + CC(O)C(=O)OCCCl; broken N-C in CC(O)C(=O)OCCN 363.7, C-Cl in CCl 349.7; formed N-C in CN 352.4, C-Cl in CC(O)C(=O)OCCCl 353.6; ΔH 713.4 - 706.0 = 7.4 kJ/mol

CC(=O)NCCCBr + [H][H] -> CCCBr + CC(N)=O; broken C-N in CC(=O)NCCCBr 406.4, H-H in [H][H] 435.4; formed C-H in CCCBr 425.9, N-H in CC(N)=O 466.9; ΔH 841.8 - 892.8 = -51.0 kJ/mol

CCc1ccc(CC)[nH]1 + BrBr -> CCc1ccc(CCBr)[nH]1 + Br; broken C-H in CCc1ccc(CC)[nH]1 422.9, Br-Br in BrBr 192.5; formed C-Br in CCc1ccc(CCBr)[nH]1 301.6, H-Br in Br 364.7; ΔH 615.4 - 666.3 = -50.9 kJ/mol

C#CCCC(S)CC=O + [H][H] -> O=CCCS + C#CCC; broken C-C in C#CCCC(S)CC=O 351.6, H-H in [H][H] 435.4; formed C-H in O=CCCS 395.0, C-H in C#CCC 428.2; ΔH 787.0 - 823.2 = -36.2 kJ/mol